Geometry (calculated, gas phase, Å, at the energy minimum)

41
C12H23N3O3
H -0.7939 3.1375 1.1848
C 0.7818 -1.0818 -0.7539
C -1.5096 3.0545 0.3688
H -2.3939 2.1870 -1.9934
H 0.0949 -3.3236 2.5716
C 1.1471 -2.2517 0.1683
C -3.8012 0.2001 -2.7869
N -2.4321 1.4965 -1.2617
H 0.2317 -2.6854 0.5707
C 1.8754 0.6212 0.7608
H -3.7078 -0.7816 -3.2401
H 1.6311 1.0951 1.7122
H 1.8376 -1.0655 3.2001
N 1.2646 -1.5857 2.5466
H -3.5520 0.9711 -3.5134
H -0.1221 -0.1062 0.8771
N -0.1078 1.2664 -0.6298
H 3.5481 -0.3297 1.7599
C -2.9196 0.2586 -1.5654
H 2.3770 1.3641 0.1450
C 2.0579 -1.8367 1.3411
C 2.8197 -0.5675 0.9813
H -0.1364 -1.3104 -1.2940
H -1.2603 3.7895 -0.3926
H 3.3895 -0.7592 0.0704
C 0.3770 1.8829 -1.7245
H 1.5696 -0.9083 -1.4859
O -0.2038 2.7455 -2.3648
H 1.6335 -3.5047 3.4202
H 2.7815 -2.6442 1.5264
C -1.4644 1.6493 -0.2048
O -2.6988 -0.7193 -0.8709
O 1.6118 1.4564 -2.0874
H 1.6363 -3.0318 -0.4163
H -2.5070 3.2600 0.7530
C 0.8154 -2.8055 3.2015
H -1.7388 0.9263 0.5573
C 0.5707 0.1731 0.0856
H -4.8365 0.3395 -2.4784
H 1.8198 1.9762 -2.8718
H 0.3141 -2.5522 4.1332

Structure: CN[C@H]1CC[C@H](N(C(=O)O)[C@@H](C)NC(C)=O)CC1

53
C17H33NOSi
H 1.1622 -1.4349 1.0007
H 1.1528 -0.9140 2.6860
H 0.3816 0.3798 -0.7352
C -0.4080 2.3576 -1.1720
H -1.3272 -3.8174 0.3070
H -0.4380 -5.2786 -1.4784
H -2.0179 1.3776 2.5754
H -2.0131 -4.5217 -3.3300
C 1.7644 -0.9707 1.7842
C -1.4150 1.7266 1.7360
H 4.1929 -0.2599 -0.1275
H -1.9126 2.6069 1.3196
H -1.7629 -0.0286 -1.9870
C 0.1000 3.6459 -0.5201
C -1.9832 -4.0337 -2.3558
H -1.6041 -2.0857 -3.2046
H 2.8091 0.1293 -1.1447
C 0.0269 2.0578 2.1372
H 0.3958 -3.4827 0.0755
H -2.7536 -4.5069 -1.7398
C -0.0707 1.2083 -0.1867
C 3.4246 1.4799 2.5773
N -2.4112 -0.4367 -1.3261
H -0.6403 4.0399 0.1786
H 3.8245 2.4433 2.2560
H 0.3157 4.4289 -1.2467
H 2.1536 3.0264 -0.4688
C -2.5282 0.3763 -0.1221
C 0.9070 1.8344 0.8677
Si 2.3712 0.7118 1.2333
H 0.3304 1.3924 2.9504
H 2.8495 1.6461 3.4895
C -1.2452 0.6742 0.6458
H 2.6107 -1.6264 1.9988
C -2.1503 -1.8235 -1.1681
H 3.9031 1.4078 -0.6116
H 0.1675 -3.8685 -2.3487
C -2.2974 -2.5483 -2.4958
H -2.8702 -2.2241 -0.4400
H -3.3087 -2.3911 -2.8688
H 1.6814 3.8875 0.9936
H 4.2696 0.8373 2.8298
H 0.1332 3.0764 2.5149
C -0.5821 -3.4268 -0.4001
C -0.6269 -4.2245 -1.6894
H -3.0021 1.3173 -0.4111
O -0.8309 -2.0499 -0.6375
H -3.2364 -0.1269 0.5412
H -0.9023 -0.2529 1.1109
H -1.4683 2.4103 -1.4204
H 0.1309 2.1963 -2.1083
C 1.3356 3.1756 0.2426
C 3.4129 0.4826 -0.3067

Structure: C[Si](C)(C)[C@@]12CCC[C@@H]1[C@H](CN[C@H]1CCCCO1)CC2

23
C7H13FO2
C -1.1914 -0.9765 1.5277
O 0.6036 -1.4168 -0.6017
C 1.7014 1.7489 0.4257
H -1.7361 -0.7077 -1.0742
H -2.1291 1.4328 0.1813
F -2.8389 1.5597 -1.6941
C -1.0411 0.1268 -1.1592
H 1.9217 -2.8825 -0.2027
H 2.4770 2.4563 0.1702
H 1.3167 1.7519 1.4344
H -2.1747 -0.6926 1.1481
H 2.6278 -1.2524 -0.1414
C 1.7535 -1.8554 0.1060
H -1.1037 2.2841 -0.9851
H -1.2093 -0.9411 2.6127
C -1.7509 1.4211 -0.8397
C 1.2351 0.8967 -0.4823
O -0.1875 -0.0622 1.1197
H 1.6254 0.8958 -1.4935
H 1.5935 -1.8169 1.1837
C 0.1544 -0.1266 -0.2448
H -0.6855 0.1461 -2.1884
H -0.9618 -1.9894 1.1975

Structure: C=CC(CCF)(OC)OC